Geometry of CC[C@@H]1C[C@@H](SC)[C@H]1NC, C8H17NS (computed, gas phase, Å, at the energy minimum)

Rotational constants (GHz): 1.606, 0.743, 0.558

27
CC[C@@H]1C[C@@H](SC)[C@H]1NC
C 0.500 -1.700 2.935
C 0.273 -0.378 2.215
C 0.131 -0.560 0.718
C 1.371 -1.053 -0.064
C 1.026 -0.069 -1.205
S 0.169 -0.931 -2.534
C 0.024 0.417 -3.723
C 0.112 0.689 -0.208
N -1.115 1.244 -0.719
C -1.969 1.782 0.329
H -0.345 -2.373 2.780
H 1.393 -2.199 2.558
H 0.623 -1.558 4.008
H 1.113 0.297 2.407
H -0.617 0.113 2.614
H -0.730 -1.194 0.486
H 2.297 -0.765 0.434
H 1.423 -2.107 -0.330
H 1.848 0.498 -1.641
H -0.518 1.253 -3.288
H -0.521 0.029 -4.580
H 1.012 0.739 -4.045
H 0.689 1.493 0.261
H -1.604 0.507 -1.215
H -1.461 2.614 0.816
H -2.888 2.163 -0.113
H -2.236 1.051 1.102